## Calculated conformers (isolated molecules, atoms numbered as in the SMILES, hydrogens last, ±0.4 kJ/mol)

### C=CC/C=C\CO

| conformer | shape | energy above the lowest (kJ/mol) |
| --- | --- | --- |
| 1 | C1-C2-C3-C4 10°; C2-C3-C4-C5 -106°; C4-C5-C6-O7 117°; C5-C6-O7-H17 -57° | 0.00 |
| 2 | C1-C2-C3-C4 -11°; C2-C3-C4-C5 104°; C4-C5-C6-O7 119°; C5-C6-O7-H17 -53° | 0.24 |
| 3 | C1-C2-C3-C4 115°; C2-C3-C4-C5 111°; C4-C5-C6-O7 116°; C5-C6-O7-H17 -53° | 0.72 |
| 4 | C1-C2-C3-C4 116°; C2-C3-C4-C5 122°; C4-C5-C6-O7 -120°; C5-C6-O7-H17 53° | 0.96 |

### C=C(C)C/C(O)=C/c1ccc(C#N)cc1

| conformer | shape | energy above the lowest (kJ/mol) |
| --- | --- | --- |
| 1 | C1-C2-C4-C5 107°; C2-C4-C5-O6 -51°; C4-C5-O6-H23 12°; C5-C7-C8-C9 177° | 0.00 |
| 2 | C1-C2-C4-C5 17°; C2-C4-C5-O6 59°; C4-C5-O6-H23 -18°; C5-C7-C8-C9 -176° | 7.15 |
| 3 | C1-C2-C4-C5 121°; C2-C4-C5-O6 -62°; C4-C5-O6-H23 172°; C5-C7-C8-C9 141° | 10.60 |

### C=C(C)C/C(O)=C\c1ccc(C#N)cc1

| conformer | shape | energy above the lowest (kJ/mol) |
| --- | --- | --- |
| 1 | C1-C2-C4-C5 108°; C2-C4-C5-O6 -48°; C4-C5-O6-H23 12°; C5-C7-C8-C9 40° | 0.00 |
| 2 | C1-C2-C4-C5 108°; C2-C4-C5-O6 -45°; C4-C5-O6-H23 11°; C5-C7-C8-C9 39° | 0.00 |
| 3 | C1-C2-C4-C5 8°; C2-C4-C5-O6 74°; C4-C5-O6-H23 -13°; C5-C7-C8-C9 39° | 3.51 |
| 4 | C1-C2-C4-C5 119°; C2-C4-C5-O6 -61°; C4-C5-O6-H23 -180°; C5-C7-C8-C9 138° | 8.18 |

### C=CC/C=C\C(=O)CSC

| conformer | shape | energy above the lowest (kJ/mol) |
| --- | --- | --- |
| 1 | C1-C2-C3-C4 113°; C2-C3-C4-C5 91°; C4-C5-C6-O7 -19°; C5-C6-C8-S9 77°; C6-C8-S9-C10 66° | 0.00 |
| 2 | C1-C2-C3-C4 114°; C2-C3-C4-C5 89°; C4-C5-C6-O7 -17°; C5-C6-C8-S9 77°; C6-C8-S9-C10 67° | 0.00 |
| 3 | C1-C2-C3-C4 -113°; C2-C3-C4-C5 -90°; C4-C5-C6-O7 11°; C5-C6-C8-S9 72°; C6-C8-S9-C10 65° | 1.08 |
| 4 | C1-C2-C3-C4 -13°; C2-C3-C4-C5 100°; C4-C5-C6-O7 20°; C5-C6-C8-S9 67°; C6-C8-S9-C10 60° | 1.73 |

### O=C(CS)O/N=C/c1ccncc1

| conformer | shape | energy above the lowest (kJ/mol) |
| --- | --- | --- |
| 1 | O1-C2-C3-S4 88°; C2-C3-S4-H16 -62°; O1-C2-O5-N6 -2°; C2-O5-N6-C7 -174°; N6-C7-C8-C9 -177° | 0.00 |
| 2 | O1-C2-C3-S4 102°; C2-C3-S4-H16 73°; O1-C2-O5-N6 178°; C2-O5-N6-C7 -179°; N6-C7-C8-C9 179° | 0.82 |
| 3 | O1-C2-C3-S4 103°; C2-C3-S4-H16 -69°; O1-C2-O5-N6 179°; C2-O5-N6-C7 176°; N6-C7-C8-C9 7° | 0.96 |
| 4 | O1-C2-C3-S4 -37°; C2-C3-S4-H16 44°; O1-C2-O5-N6 -2°; C2-O5-N6-C7 -179°; N6-C7-C8-C9 -179° | 1.03 |
| 5 | O1-C2-C3-S4 -105°; C2-C3-S4-H16 -69°; O1-C2-O5-N6 0°; C2-O5-N6-C7 176°; N6-C7-C8-C9 -1° | 2.08 |

### O=C(CS)O/N=C\c1ccncc1

| conformer | shape | energy above the lowest (kJ/mol) |
| --- | --- | --- |
| 1 | O1-C2-C3-S4 -100°; C2-C3-S4-H16 -75°; O1-C2-O5-N6 -179°; C2-O5-N6-C7 177°; N6-C7-C8-C9 -176° | 0.00 |
| 2 | O1-C2-C3-S4 101°; C2-C3-S4-H16 -68°; O1-C2-O5-N6 178°; C2-O5-N6-C7 176°; N6-C7-C8-C9 178° | 0.26 |
| 3 | O1-C2-C3-S4 -101°; C2-C3-S4-H16 62°; O1-C2-O5-N6 -2°; C2-O5-N6-C7 171°; N6-C7-C8-C9 -27° | 2.03 |
| 4 | O1-C2-C3-S4 -12°; C2-C3-S4-H16 33°; O1-C2-O5-N6 -177°; C2-O5-N6-C7 -178°; N6-C7-C8-C9 177° | 2.64 |